## Computed conformers (gas phase, atoms numbered as in the SMILES, hydrogens last, machine-learned potential, ±0.1 kcal/mol)

### CC(=O)CC(=O)C(=O)C(F)F

conformer  shape                                                                    ΔE (kcal/mol)
1          C1-C2-C4-C5 171°; C2-C4-C5-O6 109°; C4-C5-C7-O8 -6°; C5-C7-C9-F10 -168°  0.00
2          C1-C2-C4-C5 -166°; C2-C4-C5-O6 121°; C4-C5-C7-O8 -41°; C5-C7-C9-F10 84°  0.91
3          C1-C2-C4-C5 -77°; C2-C4-C5-O6 4°; C4-C5-C7-O8 14°; C5-C7-C9-F10 -175°    1.62

### O=C1CCCCN1Cc1ccccc1

conformer  shape                                ΔE (kcal/mol)
1          C6-N7-C8-C9 67°; N7-C8-C9-C10 67°    0.00
2          C6-N7-C8-C9 -78°; N7-C8-C9-C10 118°  0.04
3          C6-N7-C8-C9 68°; N7-C8-C9-C10 66°    2.62
4          C6-N7-C8-C9 -66°; N7-C8-C9-C10 106°  2.80

### CP(C)C[C@@H](F)CCl

conformer  shape                                                   ΔE (kcal/mol)
1          C1-P2-C4-C5 -86°; P2-C4-C5-F6 64°; C4-C5-C7-Cl8 68°     0.00
2          C1-P2-C4-C5 -163°; P2-C4-C5-F6 173°; C4-C5-C7-Cl8 -56°  0.45
3          C1-P2-C4-C5 -84°; P2-C4-C5-F6 60°; C4-C5-C7-Cl8 175°    0.73
4          C1-P2-C4-C5 -77°; P2-C4-C5-F6 171°; C4-C5-C7-Cl8 174°   0.76
5          C1-P2-C4-C5 -175°; P2-C4-C5-F6 -62°; C4-C5-C7-Cl8 172°  0.99